# Calculated geometry and vibrations (gas phase, Å, at the energy minimum)

## C1CC(CSCC2CCC2)C1, C10H18S

29
C1CC(CSCC2CCC2)C1
C -2.497 3.126 1.544
C -2.145 2.690 0.104
C -1.374 1.491 0.707
C -1.468 0.160 -0.001
S -0.709 -1.205 0.916
C 1.038 -0.893 0.560
C 1.463 -1.340 -0.820
C 1.487 -2.853 -1.125
C 2.789 -2.626 -1.925
C 2.971 -1.292 -1.168
C -2.176 1.688 2.011
H -1.770 3.839 1.929
H -3.498 3.507 1.726
H -3.031 2.347 -0.433
H -1.595 3.386 -0.526
H -0.330 1.767 0.867
H -2.516 -0.121 -0.119
H -1.031 0.206 -1.000
H 1.591 -1.455 1.314
H 1.254 0.165 0.721
H 0.891 -0.814 -1.587
H 1.673 -3.422 -0.213
H 0.632 -3.282 -1.641
H 2.582 -2.458 -2.981
H 3.577 -3.369 -1.833
H 3.577 -1.427 -0.271
H 3.340 -0.430 -1.720
H -1.655 1.555 2.955
H -3.068 1.060 2.007

Frequencies (harmonic, cm-1): 20, 41, 50, 98, 122, 136, 159, 203, 278, 360, 366, 399, 406, 619, 622, 727, 744, 771, 786, 789, 791, 823, 874, 907, 910, 938, 939, 961, 962, 983, 985, 1040, 1043, 1086, 1120, 1134, 1140, 1199, 1200, 1213, 1219, 1242, 1255, 1256, 1258, 1260, 1268, 1269, 1271, 1285, 1291, 1302, 1303, 1385, 1386, 1462, 1466, 1483, 1483, 1490, 1490, 1517, 1517, 3036, 3038, 3047, 3049, 3051, 3052, 3057, 3059, 3069, 3069, 3089, 3091, 3113, 3113, 3122, 3123, 3134, 3135
Zero-point energy: 163.8 kcal/mol
Entropy at 298.15 K (vibrations below 60 cm^-1 counted as 60): 455.8 J/(mol K)
Rotational constants (GHz): 2.419, 0.378, 0.356

## CN(C)c1cc(Br)c(C(=O)O)s1, C7H8BrNO2S

20
CN(C)c1cc(Br)c(C(=O)O)s1
C -0.418 -1.326 -2.256
N -1.032 -0.310 -1.425
C -1.680 0.780 -2.129
C -0.397 0.022 -0.257
C -0.562 1.167 0.497
C 0.216 1.135 1.673
Br 0.169 2.563 2.878
C 0.979 0.003 1.822
C 1.897 -0.355 2.894
O 2.144 0.303 3.873
O 2.475 -1.562 2.664
S 0.739 -1.059 0.472
H -1.103 -1.581 -3.060
H -0.239 -2.226 -1.670
H 0.533 -0.994 -2.687
H -2.208 0.373 -2.987
H -2.407 1.261 -1.480
H -0.963 1.533 -2.474
H -1.203 1.992 0.238
H 3.061 -1.718 3.414

Frequencies (harmonic, cm-1): 56, 60, 85, 128, 134, 143, 180, 201, 211, 280, 286, 307, 330, 424, 454, 504, 540, 572, 580, 617, 709, 732, 767, 788, 861, 950, 1085, 1088, 1128, 1137, 1170, 1179, 1207, 1272, 1350, 1379, 1403, 1451, 1462, 1496, 1501, 1504, 1517, 1536, 1581, 1788, 2996, 3000, 3092, 3101, 3139, 3146, 3250, 3784
Zero-point energy: 91.0 kcal/mol
Entropy at 298.15 K (vibrations below 60 cm^-1 counted as 60): 479.0 J/(mol K)
Rotational constants (GHz): 0.852, 0.424, 0.285

## CC(=O)NCC(=O)Cc1ccc(C#N)cc1, C12H12N2O2

28
CC(=O)NCC(=O)Cc1ccc(C#N)cc1
C 4.568 1.526 0.582
C 3.277 1.651 -0.185
O 3.243 1.841 -1.389
N 2.140 1.519 0.543
C 0.858 1.588 -0.090
C -0.237 1.374 0.923
O -0.002 1.257 2.105
C -1.643 1.259 0.371
C -1.907 -0.178 -0.009
C -2.022 -0.557 -1.345
C -2.234 -1.885 -1.690
C -2.329 -2.849 -0.687
C -2.544 -4.224 -1.035
N -2.716 -5.335 -1.315
C -2.213 -2.481 0.655
C -2.002 -1.152 0.987
H 4.423 1.536 1.660
H 5.049 0.592 0.298
H 5.224 2.342 0.293
H 2.153 1.379 1.539
H 0.700 2.558 -0.573
H 0.762 0.841 -0.883
H -2.333 1.582 1.148
H -1.758 1.901 -0.502
H -1.947 0.191 -2.124
H -2.322 -2.177 -2.726
H -2.287 -3.235 1.424
H -1.901 -0.863 2.024

Frequencies (harmonic, cm-1): 13, 25, 40, 42, 52, 75, 111, 127, 150, 190, 238, 277, 300, 345, 402, 407, 443, 460, 470, 536, 547, 557, 626, 635, 642, 656, 706, 749, 824, 841, 856, 860, 936, 976, 994, 1001, 1005, 1012, 1042, 1062, 1097, 1134, 1189, 1200, 1215, 1225, 1232, 1243, 1273, 1305, 1322, 1351, 1388, 1412, 1445, 1479, 1482, 1486, 1498, 1546, 1548, 1613, 1659, 1741, 1774, 2282, 3022, 3050, 3059, 3066, 3128, 3141, 3156, 3184, 3190, 3211, 3212, 3630
Zero-point energy: 137.8 kcal/mol
Entropy at 298.15 K (vibrations below 60 cm^-1 counted as 60): 538.7 J/(mol K)
Rotational constants (GHz): 0.931, 0.224, 0.206

## COC(=O)c1cccc(C(=O)OC[N+](=O)[O-])c1, C10H9NO6

26
COC(=O)c1cccc(C(=O)OC[N+](=O)[O-])c1
C -3.066 -1.436 -2.726
O -2.163 -0.874 -1.766
C -2.508 0.347 -1.336
O -3.491 0.935 -1.714
C -1.545 0.891 -0.340
C -1.803 2.152 0.195
C -0.936 2.704 1.130
C 0.189 1.999 1.532
C 0.447 0.737 0.996
C 1.663 0.033 1.456
O 2.452 0.451 2.257
O 1.800 -1.196 0.866
C 2.968 -1.863 1.194
N 4.138 -1.331 0.395
O 3.958 -0.393 -0.352
O 5.186 -1.923 0.588
C -0.417 0.179 0.057
H -2.674 -2.421 -2.950
H -3.094 -0.819 -3.621
H -4.066 -1.503 -2.307
H -2.685 2.681 -0.134
H -1.137 3.681 1.543
H 0.879 2.408 2.256
H 3.254 -1.744 2.234
H 2.863 -2.902 0.908
H -0.216 -0.794 -0.361

Frequencies (harmonic, cm-1): 22, 34, 47, 53, 90, 102, 105, 155, 170, 188, 215, 309, 324, 331, 351, 361, 426, 430, 473, 517, 561, 575, 665, 682, 706, 734, 751, 796, 811, 846, 889, 918, 953, 978, 1010, 1018, 1019, 1059, 1108, 1113, 1144, 1180, 1184, 1186, 1226, 1263, 1305, 1326, 1346, 1350, 1386, 1413, 1462, 1474, 1480, 1496, 1508, 1524, 1640, 1642, 1652, 1783, 1807, 3068, 3124, 3152, 3183, 3199, 3205, 3211, 3219, 3242
Zero-point energy: 119.1 kcal/mol
Entropy at 298.15 K (vibrations below 60 cm^-1 counted as 60): 531.7 J/(mol K)
Rotational constants (GHz): 0.812, 0.239, 0.195